## Calculated proton affinities (gas phase, 298.15 K, ±1.8 kJ/mol)

### CSc1cc(C)[nH]n1

ion formed: atom, proton affinity (kJ/mol)
- CSc1cc(C)[nH][nH+]1: N, 927
- C[SH+]c1cc(C)[nH]n1: S, 851

### CC(C)(S)CS

- CC(C)([SH2+])CS: S, 823
- CC(C)(S)C[SH2+]: S, 815

### FN1C=CCC1

- F[NH+]1C=CCC1: N, 864